# Computed effects of one substituent (gas phase, 298.15 K, ±0.6 kcal/mol)

## Bond dissociation enthalpy

substituent,molecule,product,bond dissociation enthalpy (kcal/mol)
phenyl,O=C(Cc1ccco1)SCc1ccccc1,O=C([S])Cc1ccco1 + [CH2]c1ccccc1,63.8
4-pyridyl,O=C(Cc1ccco1)SCc1ccncc1,O=C([S])Cc1ccco1 + [CH2]c1ccncc1,64.2
oxiranyl,O=C(Cc1ccco1)SCC1CO1,O=C([S])Cc1ccco1 + [CH2]C1CO1,73.1
cyclopropyl,O=C(Cc1ccco1)SCC1CC1,O=C([S])Cc1ccco1 + [CH2]C1CC1,73.8
H,CSC(=O)Cc1ccco1,[CH3] + O=C([S])Cc1ccco1,76.2
2-oxopropyl,CC(=O)CCSC(=O)Cc1ccco1,[CH2]CC(C)=O + O=C([S])Cc1ccco1,76.3

## Oxime formation with NO

substituent,molecule,product,reaction enthalpy (kcal/mol)
methylsulfonyl,C=Cc1cccc(C(=O)CS(C)(=O)=O)c1,C=Cc1cccc(C(CS(C)(=O)=O)=NO)c1 + O,-11.3
trifluoromethyl,C=Cc1cccc(C(=O)CC(F)(F)F)c1,C=Cc1cccc(C(CC(F)(F)F)=NO)c1 + O,-11.1
mercapto,C=Cc1cccc(C(=O)CS)c1,C=Cc1cccc(C(CS)=NO)c1 + O,-11.0
fluoro,C=Cc1cccc(C(=O)CF)c1,C=Cc1cccc(C(CF)=NO)c1 + O,-10.5
tert-butyl,C=Cc1cccc(C(=O)CC(C)(C)C)c1,C=Cc1cccc(C(CC(C)(C)C)=NO)c1 + O,-10.5
carboxy,C=Cc1cccc(C(=O)CC(=O)O)c1,C=Cc1cccc(C(CC(=O)O)=NO)c1 + O,-10.5
dimethylamino,C=Cc1cccc(C(=O)CN(C)C)c1,C=Cc1cccc(C(CN(C)C)=NO)c1 + O,-10.5
cyano,C=Cc1cccc(C(=O)CC#N)c1,C=Cc1cccc(C(CC#N)=NO)c1 + O,-10.4
isopropyl,C=Cc1cccc(C(=O)CC(C)C)c1,C=Cc1cccc(C(CC(C)C)=NO)c1 + O,-10.0
ethyl,C=Cc1cccc(C(=O)CCC)c1,C=Cc1cccc(C(CCC)=NO)c1 + O,-9.9
cyclopropyl,C=Cc1cccc(C(=O)CC2CC2)c1,C=Cc1cccc(C(CC2CC2)=NO)c1 + O,-9.8
benzyl,C=Cc1cccc(C(=O)CCc2ccccc2)c1,C=Cc1cccc(C(CCc2ccccc2)=NO)c1 + O,-9.8
chloro,C=Cc1cccc(C(=O)CCl)c1,C=Cc1cccc(C(CCl)=NO)c1 + O,-9.6
methyl,C=Cc1cccc(C(=O)CC)c1,C=Cc1cccc(C(CC)=NO)c1 + O,-9.4
acetamido,C=Cc1cccc(C(=O)CNC(C)=O)c1,C=Cc1cccc(C(CNC(C)=O)=NO)c1 + O,-9.3
acetoxy,C=Cc1cccc(C(=O)COC(C)=O)c1,C=Cc1cccc(C(COC(C)=O)=NO)c1 + O,-9.3
methoxy,C=Cc1cccc(C(=O)COC)c1,C=Cc1cccc(C(COC)=NO)c1 + O,-9.2
amino,C=Cc1cccc(C(=O)CN)c1,C=Cc1cccc(C(CN)=NO)c1 + O,-8.6
hydroxymethyl,C=Cc1cccc(C(=O)CCO)c1,C=Cc1cccc(C(CCO)=NO)c1 + O,-7.9
hydroxy,C=Cc1cccc(C(=O)CO)c1,C=Cc1cccc(C(CO)=NO)c1 + O,-7.2

## Proton affinity

substituent,molecule,product,proton affinity (kcal/mol)
nitro,COC(=O)c1nc([N+](=O)[O-])co1,COC(=O)c1[nH+]c([N+](=O)[O-])co1,196.9
trifluoromethyl,COC(=O)c1nc(C(F)(F)F)co1,COC(=O)c1[nH+]c(C(F)(F)F)co1,201.4
chloro,COC(=O)c1nc(Cl)co1,COC(=O)c1[nH+]c(Cl)co1,206.2
carbamoyl,COC(=O)c1nc(C(N)=O)co1,COC(=O)c1[nH+]c(C(N)=O)co1,208.4
hydroxy,COC(=O)c1nc(O)co1,COC(=O)c1[nH+]c(O)co1,208.5
carboxy,COC(=O)c1nc(C(=O)O)co1,COC(=O)c1[nH+]c(C(=O)O)co1,208.9
ethynyl,C#Cc1coc(C(=O)OC)n1,C#Cc1coc(C(=O)OC)[nH+]1,211.3
H,COC(=O)c1ncco1,COC(=O)c1[nH+]cco1,211.8
acetoxy,COC(=O)c1nc(OC(C)=O)co1,COC(=O)c1[nH+]c(OC(C)=O)co1,211.9
methoxycarbonyl,COC(=O)c1coc(C(=O)OC)n1,COC(=O)c1coc(C(=O)OC)[nH+]1,212.7
methoxy,COC(=O)c1nc(OC)co1,COC(=O)c1[nH+]c(OC)co1,213.8
methylthio,COC(=O)c1nc(SC)co1,COC(=O)c1[nH+]c(SC)co1,214.3
phenyl,COC(=O)c1nc(-c2ccccc2)co1,COC(=O)c1[nH+]c(-c2ccccc2)co1,216.7
ethyl,CCc1coc(C(=O)OC)n1,CCc1coc(C(=O)OC)[nH+]1,216.8
cyclopropyl,COC(=O)c1nc(C2CC2)co1,COC(=O)c1[nH+]c(C2CC2)co1,216.9
isopropyl,COC(=O)c1nc(C(C)C)co1,COC(=O)c1[nH+]c(C(C)C)co1,217.6
dimethylamino,COC(=O)c1nc(N(C)C)co1,COC(=O)c1[nH+]c(N(C)C)co1,217.9
tert-butyl,COC(=O)c1nc(C(C)(C)C)co1,COC(=O)c1[nH+]c(C(C)(C)C)co1,218.3
benzyl,COC(=O)c1nc(Cc2ccccc2)co1,COC(=O)c1[nH+]c(Cc2ccccc2)co1,219.2
aminomethyl,COC(=O)c1nc(CN)co1,COC(=O)c1[nH+]c(CN)co1,219.9